Acidities (computed, isolated molecules, 298.15 K, ±0.02 eV):

O=C1CC(O)CN1c1ccccc1

| ion formed | atom | deprotonation enthalpy (eV) |
| --- | --- | --- |
| O=C1[CH-]C(O)CN1c1ccccc1 | C | 15.419 |
| O=C1CC([O-])CN1c1ccccc1 | O | 15.551 |

O=C1CC(S)CN1

| ion formed | atom | deprotonation enthalpy (eV) |
| --- | --- | --- |
| O=C1CC([S-])CN1 | S | 14.831 |
| O=C1CC(S)C[N-]1 | N | 15.414 |
| O=C1[CH-]C(S)CN1 | C | 15.832 |

O=C1CC(S)CN1C1CC1

| ion formed | atom | deprotonation enthalpy (eV) |
| --- | --- | --- |
| O=C1CC([S-])CN1C1CC1 | S | 14.856 |
| O=C1[CH-]C(S)CN1C1CC1 | C | 15.733 |

O=C1CC(S)CN1Cc1ccccc1

| ion formed | atom | deprotonation enthalpy (eV) |
| --- | --- | --- |
| O=C1CC([S-])CN1Cc1ccccc1 | S | 14.838 |
| O=C1[CH-]C(S)CN1Cc1ccccc1 | C | 15.655 |

O=C1CC(S)CN1Cl

| ion formed | atom | deprotonation enthalpy (eV) |
| --- | --- | --- |
| O=C1CC([S-])CN1Cl | S | 14.595 |
| O=C1[CH-]C(S)CN1Cl | C | 15.307 |

O=C1CC(S)CN1S

| ion formed | atom | deprotonation enthalpy (eV) |
| --- | --- | --- |
| O=C1CC(S)CN1[S-] | S | 14.595 |
| O=C1CC([S-])CN1S | S | 14.687 |
| O=C1[CH-]C(S)CN1S | C | 15.485 |

O=C1CC(S)CN1[N+](=O)[O-]

| ion formed | atom | deprotonation enthalpy (eV) |
| --- | --- | --- |
| O=C1CC([S-])CN1[N+](=O)[O-] | S | 14.377 |
| O=C1[CH-]C(S)CN1[N+](=O)[O-] | C | 14.879 |

O=C1CC(S)CN1c1ccccc1

| ion formed | atom | deprotonation enthalpy (eV) |
| --- | --- | --- |
| O=C1CC([S-])CN1c1ccccc1 | S | 14.680 |
| O=C1[CH-]C(S)CN1c1ccccc1 | C | 15.437 |